## Conformers of O/N=C/[C@H]1CCC[C@H]2CCN[C@H]21, calculated (isolated molecules, atoms numbered as in the SMILES, hydrogens last, ±0.004 eV)

conformer: shape | ΔE (eV)
1: H13-O1-N2-C3 179°; N2-C3-C4-C5 124°; C3 on C4 equatorial; C9 on C8 equatorial; N11 on C12 axial | 0.000
2: H13-O1-N2-C3 180°; N2-C3-C4-C5 -6°; C3 on C4 equatorial; C9 on C8 equatorial; N11 on C12 axial | 0.036
3: H13-O1-N2-C3 -180°; N2-C3-C4-C5 112°; C3 on C4 equatorial; C9 on C8 equatorial; N11 on C12 axial | 0.046